Conformers, calculated (gas phase, atoms numbered as in the SMILES, hydrogens last, from a machine-learned potential, ±0.4 kJ/mol)

COCN[C@@H]1CCC[C@H](C(=O)[C@@H]2CCC[C@@H](C(=O)OC)C2)C1

{"conformer": "1", "shape": "C1-O2-C3-N4 178°; O2-C3-N4-C5 -57°; C3-N4-C5-C6 -66°; C8-C9-C10-O11 -106°; C9-C10-C12-C13 -125°; N4 on C5 equatorial; C10 on C9 equatorial; C10 on C12 axial; C17 on C16 equatorial", "delta_e_kj_per_mol": 0.0}
{"conformer": "2", "shape": "C1-O2-C3-N4 67°; O2-C3-N4-C5 78°; C3-N4-C5-C6 -162°; C8-C9-C10-O11 -68°; C9-C10-C12-C13 -62°; N4 on C5 equatorial; C10 on C9 equatorial; C10 on C12 axial; C17 on C16 equatorial", "delta_e_kj_per_mol": 4.9}
{"conformer": "3", "shape": "C1-O2-C3-N4 -71°; O2-C3-N4-C5 -61°; C3-N4-C5-C6 -157°; C8-C9-C10-O11 -110°; C9-C10-C12-C13 -129°", "delta_e_kj_per_mol": 18.2}
{"conformer": "4", "shape": "C1-O2-C3-N4 -179°; O2-C3-N4-C5 -61°; C3-N4-C5-C6 -143°; C8-C9-C10-O11 69°; C9-C10-C12-C13 -159°", "delta_e_kj_per_mol": 23.1}
{"conformer": "5", "shape": "C1-O2-C3-N4 66°; O2-C3-N4-C5 89°; C3-N4-C5-C6 -73°; C8-C9-C10-O11 -109°; C9-C10-C12-C13 23°", "delta_e_kj_per_mol": 35.3}

COCN[C@@H]1CCC[C@H](C(=O)[C@@H]2CCC[C@H](C(=O)OC)C2)C1

{"conformer": "1", "shape": "C1-O2-C3-N4 67°; O2-C3-N4-C5 78°; C3-N4-C5-C6 -162°; C8-C9-C10-O11 -102°; C9-C10-C12-C13 20°; N4 on C5 equatorial; C10 on C9 equatorial; C10 on C12 equatorial; C17 on C16 equatorial", "delta_e_kj_per_mol": 0.0}
{"conformer": "2", "shape": "C1-O2-C3-N4 -73°; O2-C3-N4-C5 -56°; C3-N4-C5-C6 83°; C8-C9-C10-O11 95°; C9-C10-C12-C13 47°; N4 on C5 equatorial; C10 on C9 equatorial; C10 on C12 equatorial; C17 on C16 equatorial", "delta_e_kj_per_mol": 7.9}
{"conformer": "3", "shape": "C1-O2-C3-N4 -180°; O2-C3-N4-C5 -68°; C3-N4-C5-C6 -159°; C8-C9-C10-O11 131°; C9-C10-C12-C13 86°; N4 on C5 equatorial; C10 on C9 equatorial; C10 on C12 equatorial; C17 on C16 equatorial", "delta_e_kj_per_mol": 8.2}
{"conformer": "4", "shape": "C1-O2-C3-N4 177°; O2-C3-N4-C5 -61°; C3-N4-C5-C6 -157°; C8-C9-C10-O11 -16°; C9-C10-C12-C13 102°", "delta_e_kj_per_mol": 10.6}
{"conformer": "5", "shape": "C1-O2-C3-N4 179°; O2-C3-N4-C5 66°; C3-N4-C5-C6 -82°; C8-C9-C10-O11 151°; C9-C10-C12-C13 -67°", "delta_e_kj_per_mol": 13.8}

COCN[C@@H]1CCCCC[C@@H]1OC

{"conformer": "1", "shape": "C1-O2-C3-N4 177°; O2-C3-N4-C5 -58°; C3-N4-C5-C6 -64°; C10-C11-O12-C13 76°", "delta_e_kj_per_mol": 0.0}
{"conformer": "2", "shape": "C1-O2-C3-N4 -69°; O2-C3-N4-C5 -69°; C3-N4-C5-C6 -166°; C10-C11-O12-C13 71°", "delta_e_kj_per_mol": 0.0}
{"conformer": "3", "shape": "C1-O2-C3-N4 -178°; O2-C3-N4-C5 -70°; C3-N4-C5-C6 -159°; C10-C11-O12-C13 87°", "delta_e_kj_per_mol": 0.4}
{"conformer": "4", "shape": "C1-O2-C3-N4 -69°; O2-C3-N4-C5 -81°; C3-N4-C5-C6 -144°; C10-C11-O12-C13 153°", "delta_e_kj_per_mol": 6.1}
{"conformer": "5", "shape": "C1-O2-C3-N4 -66°; O2-C3-N4-C5 159°; C3-N4-C5-C6 -168°; C10-C11-O12-C13 67°", "delta_e_kj_per_mol": 7.0}

COCN[C@@H]1NSC[C@@H]1/C=C/c1nnno1

{"conformer": "1", "shape": "C1-O2-C3-N4 -67°; O2-C3-N4-C5 -76°; C3-N4-C5-N6 -75°; C8-C9-C10-C11 118°; C10-C11-C12-N13 179°", "delta_e_kj_per_mol": 0.0}
{"conformer": "2", "shape": "C1-O2-C3-N4 -68°; O2-C3-N4-C5 -77°; C3-N4-C5-N6 -78°; C8-C9-C10-C11 124°; C10-C11-C12-N13 -2°", "delta_e_kj_per_mol": 1.7}
{"conformer": "3", "shape": "C1-O2-C3-N4 175°; O2-C3-N4-C5 -61°; C3-N4-C5-N6 -57°; C8-C9-C10-C11 128°; C10-C11-C12-N13 179°", "delta_e_kj_per_mol": 5.0}
{"conformer": "4", "shape": "C1-O2-C3-N4 -179°; O2-C3-N4-C5 61°; C3-N4-C5-N6 -141°; C8-C9-C10-C11 123°; C10-C11-C12-N13 -6°", "delta_e_kj_per_mol": 9.1}
{"conformer": "5", "shape": "C1-O2-C3-N4 177°; O2-C3-N4-C5 -53°; C3-N4-C5-N6 68°; C8-C9-C10-C11 108°; C10-C11-C12-N13 -6°; hydrogen bond N6-H···O2 2.15 Å", "delta_e_kj_per_mol": 9.3}

COCN[C@@H]1NSC[C@H]1/C=C\c1nnno1

{"conformer": "1", "shape": "C1-O2-C3-N4 174°; O2-C3-N4-C5 -76°; C3-N4-C5-N6 -173°; C8-C9-C10-C11 -157°; C10-C11-C12-N13 -11°", "delta_e_kj_per_mol": 0.0}
{"conformer": "2", "shape": "C1-O2-C3-N4 73°; O2-C3-N4-C5 62°; C3-N4-C5-N6 -69°; C8-C9-C10-C11 -85°; C10-C11-C12-N13 9°; hydrogen bond N6-H···O2 2.19 Å", "delta_e_kj_per_mol": 0.9}
{"conformer": "3", "shape": "C1-O2-C3-N4 176°; O2-C3-N4-C5 -77°; C3-N4-C5-N6 77°; C8-C9-C10-C11 -159°; C10-C11-C12-N13 -15°; hydrogen bond N6-H···O2 2.11 Å", "delta_e_kj_per_mol": 8.5}

COCNNc1nnc(OC(F)(F)F)cc1CF

{"conformer": "1", "shape": "C1-O2-C3-N4 -168°; O2-C3-N4-N5 59°; C3-N4-N5-C6 86°; N4-N5-C6-N7 -128°; N8-C9-O10-C11 2°", "delta_e_kj_per_mol": 0.0}
{"conformer": "2", "shape": "C1-O2-C3-N4 -73°; O2-C3-N4-N5 -54°; C3-N4-N5-C6 -90°; N4-N5-C6-N7 130°; N8-C9-O10-C11 -3°", "delta_e_kj_per_mol": 3.8}
{"conformer": "3", "shape": "C1-O2-C3-N4 79°; O2-C3-N4-N5 59°; C3-N4-N5-C6 -102°; N4-N5-C6-N7 3°; N8-C9-O10-C11 -3°", "delta_e_kj_per_mol": 4.0}
{"conformer": "4", "shape": "C1-O2-C3-N4 -70°; O2-C3-N4-N5 -74°; C3-N4-N5-C6 90°; N4-N5-C6-N7 -130°; N8-C9-O10-C11 1°", "delta_e_kj_per_mol": 11.6}